# Electron affinities of radicals, computed (isolated molecules, 298.15 K, machine-learned potential, ±2 kJ/mol)

radical,anion,electron affinity (kJ/mol)
[CH2]C(=O)CC#CCC(F)F,[CH2-]C(=O)CC#CCC(F)F,204.0
CC(=O)[CH]C#CCC(F)F,CC(=O)[CH-]C#CCC(F)F,212.5
[C]#CCC=NCC(=O)OC,[C-]#CCC=NCC(=O)OC,308.7
C#CCC=N[CH]C(=O)OC,C#CCC=N[CH-]C(=O)OC,185.6